Computed positions (Å) and forces (eV/Å, ±0.009), one bond to hydrogen stretched or pressed. Atoms in the order of the SMILES, hydrogens last

| molecule | bond | relaxed length (Å) | length (Å) | force on H, away from its neighbour (eV/Å) | energy above the relaxed shape (eV) |
| --- | --- | --- | --- | --- | --- |
| C#CC(=O)CCC(=O)OC(C)=O | C11–H20 | 1.087 | 1.304 | -4.074 | 0.541 |
| CO/C=C\C(=O)CCC(=O)O | C8–H19 | 1.087 | 1.305 | -4.040 | 0.539 |
| C#C/C=C/C=N\C(N)=O | N8–H14 | 1.003 | 1.203 | -5.157 | 0.632 |
| CC(=O)O[C@@H](N)CO | C7–H16 | 1.095 | 0.963 | 6.196 | 0.356 |
| C#CC/C=C(/C)Cc1ccccc1 | C6–H20 | 1.091 | 1.309 | -3.897 | 0.523 |
| CC(=O)OC/C=C/OS(C)(=O)=O | C1–H13 | 1.084 | 0.955 | 6.532 | 0.372 |

**C#CC(=O)CCC(=O)OC(C)=O**

20
positions, forces
C -4.056 0.093 1.641 0.025 -0.011 -0.007
C -2.961 -0.169 1.206 -0.022 0.005 0.009
C -1.625 -0.486 0.731 0.016 -0.008 -0.006
O -1.405 -0.707 -0.441 -0.003 0.008 0.009
C -0.543 -0.521 1.784 -0.006 0.010 -0.037
C 0.795 -0.897 1.179 0.018 -0.018 0.006
C 1.227 0.131 0.169 -0.019 0.055 0.031
O 0.932 1.294 0.205 0.002 -0.035 0.064
O 2.051 -0.413 -0.761 -0.021 -0.008 -0.034
C 2.331 0.284 -1.947 -0.027 0.208 0.102
C 1.174 0.977 -2.595 -0.210 3.259 1.231
O 3.433 0.197 -2.387 0.019 -0.014 -0.045
H -5.028 0.322 2.003 -0.008 0.007 0.001
H -0.844 -1.226 2.559 0.000 -0.013 0.018
H -0.504 0.465 2.250 -0.001 0.003 0.000
H 0.759 -1.871 0.697 -0.002 0.006 0.007
H 1.562 -0.938 1.954 -0.012 -0.002 -0.011
H 1.365 1.014 -3.663 0.003 0.164 0.038
H 0.238 0.466 -2.382 -0.038 0.174 0.086
H 1.088 2.190 -2.125 0.288 -3.791 -1.463

**CO/C=C\C(=O)CCC(=O)O**

21
positions, forces
C 1.969 1.613 -2.529 0.014 0.013 0.006
O 1.083 1.230 -1.483 -0.006 -0.008 -0.004
C 1.328 1.828 -0.303 0.007 -0.011 -0.010
C 0.696 1.536 0.844 -0.016 -0.001 0.003
C -0.343 0.522 1.080 0.001 0.011 0.021
O -0.837 0.418 2.190 0.044 0.020 0.003
C -0.789 -0.380 -0.050 -0.157 0.084 0.107
C -1.806 -1.395 0.428 -2.655 1.553 1.546
C -1.190 -2.386 1.376 -0.240 0.088 0.150
O -0.018 -2.652 1.443 0.043 0.029 -0.050
O -2.117 -3.002 2.134 0.009 -0.051 0.020
H 1.605 1.135 -3.431 -0.004 -0.005 -0.011
H 2.982 1.271 -2.318 -0.004 0.004 0.006
H 1.965 2.695 -2.661 -0.004 -0.007 0.000
H 2.088 2.602 -0.322 0.008 0.010 0.000
H 0.975 2.111 1.714 0.001 0.001 0.007
H -1.198 0.240 -0.848 -0.004 -0.005 -0.009
H 0.089 -0.873 -0.466 -0.013 -0.034 0.007
H -2.816 -0.825 1.026 3.122 -1.777 -1.849
H -2.200 -1.964 -0.416 -0.144 0.079 0.073
H -1.637 -3.629 2.689 -0.002 0.007 -0.016

**C#C/C=C/C=N\C(N)=O**

15
positions, forces
C -0.237 -3.720 1.638 -0.007 0.039 -0.038
C -0.321 -2.883 0.771 0.002 -0.046 0.048
C -0.437 -1.919 -0.265 0.003 0.028 -0.034
C -0.030 -0.642 -0.145 -0.007 -0.006 0.016
C -0.207 0.271 -1.265 -0.013 -0.013 0.020
N 0.077 1.517 -1.317 -0.052 0.043 -0.021
C 0.717 2.117 -0.202 0.168 0.169 0.155
N 0.059 3.234 0.204 2.188 2.703 3.319
O 1.740 1.707 0.303 0.052 -0.068 0.008
H -0.159 -4.446 2.408 0.004 -0.009 0.008
H -0.878 -2.254 -1.198 0.004 0.002 0.012
H 0.429 -0.283 0.764 -0.002 -0.002 -0.013
H -0.655 -0.159 -2.159 0.012 0.007 0.001
H 0.620 3.940 1.000 -2.328 -3.027 -3.467
H -0.626 3.638 -0.405 -0.025 0.181 -0.016

**CC(=O)O[C@@H](N)CO**

17
positions, forces
C -0.243 2.467 -1.026 0.007 0.012 0.007
C 0.025 1.027 -0.702 0.020 -0.026 -0.049
O 0.619 0.271 -1.442 -0.017 0.039 0.028
O -0.463 0.698 0.490 0.032 0.022 0.009
C -0.424 -0.716 0.956 -0.094 -0.156 0.019
N -1.255 -1.589 0.229 -0.013 0.031 0.023
C 0.998 -1.264 1.057 -3.680 -4.360 -1.403
O 1.448 -1.932 -0.092 0.025 -0.116 -0.141
H 0.154 2.698 -2.007 0.001 -0.004 0.006
H -1.314 2.657 -0.997 -0.008 0.000 -0.002
H 0.223 3.100 -0.274 -0.007 -0.005 -0.007
H -0.818 -0.574 1.960 -0.006 0.006 -0.013
H -0.840 -1.876 -0.644 0.012 -0.014 -0.005
H -2.190 -1.237 0.100 -0.013 0.006 -0.007
H 0.997 -2.000 1.859 -0.079 -0.059 -0.029
H 1.584 -0.543 1.310 3.810 4.627 1.570
H 1.419 -1.284 -0.807 0.010 -0.002 -0.006

**C#CC/C=C(/C)Cc1ccccc1**

27
positions, forces
C 1.413 -1.321 -3.517 -0.022 0.037 0.017
C 0.936 -0.260 -3.201 -0.004 -0.027 -0.004
C 0.337 1.014 -2.793 0.017 0.011 -0.004
C -0.941 0.807 -2.024 -0.046 -0.040 -0.043
C -1.128 0.979 -0.712 -0.030 -0.131 0.258
C -2.463 0.707 -0.082 0.387 -2.237 2.315
C -0.051 1.403 0.255 -0.036 0.019 0.047
C 0.354 0.268 1.169 0.021 -0.009 -0.007
C 0.191 0.360 2.549 -0.006 0.025 -0.005
C 0.560 -0.693 3.381 0.008 -0.010 0.018
C 1.100 -1.852 2.838 -0.004 0.007 0.007
C 1.267 -1.953 1.459 -0.001 -0.004 0.017
C 0.894 -0.902 0.632 0.002 0.019 -0.008
H 1.835 -2.254 -3.799 0.006 -0.007 -0.007
H 0.132 1.602 -3.689 0.002 0.006 0.000
H 1.067 1.574 -2.211 -0.005 0.002 -0.001
H -1.778 0.453 -2.616 0.006 -0.009 -0.001
H -3.184 0.351 -0.815 0.002 -0.143 0.116
H -2.858 1.613 0.383 0.027 -0.148 0.158
H -2.348 -0.191 0.864 -0.356 2.676 -2.811
H -0.426 2.229 0.865 0.008 -0.026 -0.018
H 0.828 1.770 -0.271 0.017 0.010 -0.014
H -0.231 1.261 2.976 0.001 -0.005 -0.001
H 0.425 -0.606 4.451 0.003 -0.005 -0.019
H 1.388 -2.671 3.482 0.002 -0.007 0.001
H 1.685 -2.852 1.030 0.000 0.000 -0.003
H 1.015 -0.990 -0.441 0.002 -0.005 -0.009

**CC(=O)OC/C=C/OS(C)(=O)=O**

22
positions, forces
C 2.727 -1.682 -1.348 -2.738 -4.223 3.675
C 1.999 -0.983 -0.241 -0.020 -0.202 0.042
O 1.830 0.207 -0.158 0.008 0.077 -0.022
O 1.540 -1.867 0.665 -0.039 0.031 0.054
C 0.757 -1.302 1.739 0.011 -0.040 -0.005
C -0.620 -0.977 1.271 -0.006 0.026 -0.013
C -1.008 0.288 1.175 -0.025 -0.033 -0.010
O -2.279 0.598 0.721 0.022 -0.001 0.021
S -2.465 2.044 0.052 0.003 -0.039 -0.026
C -1.592 1.834 -1.460 0.029 0.006 0.014
O -3.855 2.141 -0.198 -0.021 0.010 -0.002
O -1.780 3.004 0.846 0.013 0.021 0.016
H 3.146 -1.035 -1.911 2.872 4.426 -3.851
H 2.016 -2.269 -1.927 -0.029 -0.054 0.070
H 3.465 -2.368 -0.939 -0.066 -0.040 0.046
H 0.755 -2.079 2.499 0.000 0.015 -0.009
H 1.258 -0.416 2.121 0.001 0.002 0.001
H -1.282 -1.781 0.977 0.003 0.007 0.004
H -0.391 1.136 1.439 0.009 0.008 0.003
H -2.082 1.055 -2.034 -0.003 -0.008 -0.003
H -1.639 2.787 -1.980 -0.004 0.004 -0.004
H -0.558 1.576 -1.235 -0.021 0.007 -0.003